Distorted molecules: calculated forces (eV/Å, ±0.009) and positions (Å); atoms in the order of the SMILES, hydrogens last

## CS(=O)(=O)OC1CCCCC1

Energy above the relaxed shape: 9.556 eV

25
forces, positions
C -1.494 7.020 -2.063 -1.919 -2.574 2.348
S 2.870 -8.945 -6.459 -1.202 -2.203 0.853
O 1.063 2.665 3.520 -2.080 -2.591 -0.319
O -3.581 3.902 2.038 0.083 -3.092 0.622
O 0.734 0.758 1.832 -0.879 -0.721 1.069
C -5.832 3.763 -8.647 -0.031 -0.265 0.070
C -5.461 -6.602 -6.144 -0.732 1.238 -0.410
C 6.012 -0.504 2.551 -0.169 1.868 -1.571
C -5.215 3.841 -1.057 1.607 2.001 -1.069
C 2.067 0.807 -6.423 2.212 0.758 -0.698
C 4.000 -10.615 2.240 1.254 0.247 0.189
H 0.062 -0.876 0.166 -2.680 -1.764 2.441
H 3.202 0.607 3.281 -1.234 -2.376 3.030
H -2.491 -6.155 -0.067 -2.273 -3.456 2.389
H 0.794 1.598 1.886 -0.199 -0.990 -0.866
H -0.401 3.730 5.429 -0.878 1.707 0.409
H 2.803 -0.472 1.908 -1.969 1.129 -0.888
H -0.993 2.140 -0.345 -0.311 2.877 -1.700
H -0.515 -1.200 -1.559 -0.075 1.345 -2.460
H 1.619 0.907 -1.776 1.854 2.462 -1.957
H 0.905 -0.647 0.408 1.389 2.821 -0.360
H 1.062 0.084 1.889 2.092 0.247 -1.750
H -2.132 -1.926 0.726 3.339 1.081 -0.536
H 0.651 4.259 7.687 1.486 0.612 1.015
H 0.272 1.860 -1.018 1.666 -0.878 0.631

## FCc1ccc(-c2ccc(F)cc2)o1

Energy above the relaxed shape: 1.302 eV

22
forces, positions
F -0.898 -0.046 -1.058 4.075 -0.520 -1.498
C 1.769 2.637 0.825 3.063 0.043 -2.355
C 2.129 1.972 1.844 1.726 -0.352 -1.936
C -4.222 -4.537 -3.018 0.904 -1.209 -2.428
C 5.562 4.886 2.243 -0.313 -1.283 -1.605
C 0.105 -1.742 -0.859 -0.022 -0.329 -0.576
C 0.152 -0.631 -3.292 -0.705 0.048 0.695
C -0.618 -0.038 2.143 -1.987 -0.464 0.874
C 3.591 2.298 -1.020 -2.726 -0.147 2.031
C 2.328 -0.604 -0.793 -2.181 0.838 2.851
F -1.148 0.387 1.112 -2.767 1.203 3.960
C -0.171 0.772 -0.899 -0.886 1.351 2.642
C -0.841 -0.014 1.888 -0.156 1.017 1.492
O -0.674 -0.242 -0.345 1.236 0.201 -0.769
H -0.426 -1.867 -0.743 3.213 1.179 -2.133
H -0.145 -0.165 1.155 3.285 -0.155 -3.434
H 0.122 1.344 1.561 1.020 -1.866 -3.360
H -3.445 -2.274 -0.680 -1.181 -1.746 -1.680
H 0.116 -0.344 -0.787 -2.428 -1.217 0.267
H -3.055 -1.453 0.475 -3.641 -0.487 2.263
H -0.269 -0.290 0.434 -0.496 2.174 3.229
H 0.039 -0.047 -0.189 0.813 1.454 1.322